Enthalpies of homolysis, computed (gas phase, 298.15 K, ±0.5 kcal/mol)

C=CC(CCN)=NC:

bond	radicals formed	enthalpy of homolysis (kcal/mol)
C-N	C=CC(=[N])CCN + methyl radical ([CH3])	72.6
C-C	[CH2]C(C=C)=NC + [CH2]N	73.4
C-H	[CH2]N=C(C=C)CCN + hydrogen atom ([H])	82.8
C-C	C=C[C]=NC + [CH2]CN	86.1
C-N	[CH2]CC(C=C)=NC + amino radical ([NH2])	86.6
C-H	C=CC([CH]CN)=NC + hydrogen atom ([H])	91.0
C-H	C=CC(C[CH]N)=NC + hydrogen atom ([H])	92.1
C-C	vinyl radical ([CH]=C) + CN=[C]CCN	98.5
N-H	C=CC(CC[NH])=NC + hydrogen atom ([H])	100.7
C-H	C=[C]C(CCN)=NC + hydrogen atom ([H])	103.1
C-H	[CH]=CC(CCN)=NC + hydrogen atom ([H])	110.8

C[Si](C)(C)C(O)CO:

bond	radicals formed	enthalpy of homolysis (kcal/mol)
C-C	C[Si](C)(C)[CH]O + [CH2]O	79.5
C-Si	C[Si](C)C + O[CH]CO	81.7
C-H	C[Si](C)(C)[C](O)CO + hydrogen atom ([H])	88.4
C-O	C[Si](C)(C)[CH]CO + hydroxyl radical ([OH])	90.9
C-H	C[Si](C)(C)C(O)[CH]O + hydrogen atom ([H])	92.8
C-Si	methyl radical ([CH3]) + C[Si](C)C(O)CO	92.9
C-O	[CH2]C(O)[Si](C)(C)C + hydroxyl radical ([OH])	93.1
O-H	C[Si](C)(C)C([O])CO + hydrogen atom ([H])	94.0
C-H	[CH2][Si](C)(C)C(O)CO + hydrogen atom ([H])	101.0
O-H	C[Si](C)(C)C(O)C[O] + hydrogen atom ([H])	105.2

CC(=O)CSCCl:

bond	radicals formed	enthalpy of homolysis (kcal/mol)
C-S	[CH2]C(C)=O + [S]CCl	69.7
C-S	CC(=O)C[S] + [CH2]Cl	72.8
C-Cl	[CH2]SCC(C)=O + chlorine atom ([Cl])	76.5
C-C	acetyl radical (C[C]=O) + [CH2]SCCl	77.4
C-C	methyl radical ([CH3]) + O=[C]CSCCl	85.0
C-H	CC(=O)[CH]SCCl + hydrogen atom ([H])	86.8
C-H	CC(=O)CS[CH]Cl + hydrogen atom ([H])	94.9
C-H	[CH2]C(=O)CSCCl + hydrogen atom ([H])	96.3

C=CCSC=CC#N:

bond	radicals formed	enthalpy of homolysis (kcal/mol)
C-S	allyl radical ([CH2]C=C) + N#CC=C[S]	56.3
C-H	C=C[CH]SC=CC#N + hydrogen atom ([H])	83.6
C-S	C=CC[S] + [CH]=CC#N	90.6
C-C	vinyl radical ([CH]=C) + [CH2]SC=CC#N	95.1
C-H	C=CCS[C]=CC#N + hydrogen atom ([H])	106.2
C-H	C=CCSC=[C]C#N + hydrogen atom ([H])	107.1
C-H	C=[C]CSC=CC#N + hydrogen atom ([H])	108.1
C-H	[CH]=CCSC=CC#N + hydrogen atom ([H])	111.5
C-C	[CH]=CSCC=C + [C]#N	133.2